**Computed tautomeric equilibria (gas phase, 298.15 K, ±0.4 kcal/mol)**

tautomer A: tautomer B; ΔH (A to B) (kcal/mol); ΔG (A to B) (kcal/mol)
C=CCC(C)CC(=O)O: C=CCC(C)C=C(O)O; 25.3; 25.6
C=CCC(C)CC(N)=O: C=CCC(C)CC(=N)O; 12.3; 13.0
C=CCC(C)CC(N)=O: C=CCC(C)C=C(N)O; 23.2; 23.7